Calculated positions (Å) and forces (eV/Å, ±0.009), distorted molecules. Atoms in the order of the SMILES, hydrogens last

# COC(=O)C/C(=N\CBr)OC

Energy above the relaxed shape: 5.724 eV

| atom | x (Å) | y (Å) | z (Å) | Fx (eV/Å) | Fy (eV/Å) | Fz (eV/Å) |
| --- | --- | --- | --- | --- | --- | --- |
| C1 | -1.477 | -3.284 | 0.146 | -14.052 | -8.820 | -6.337 |
| O2 | -0.693 | -2.486 | 0.523 | 9.742 | 3.832 | 8.754 |
| C3 | -0.499 | -1.396 | 0.035 | -0.791 | 9.749 | -6.931 |
| O4 | -1.111 | -0.860 | -0.990 | 1.449 | -3.162 | 3.464 |
| C5 | 0.541 | -0.499 | 0.613 | 2.112 | 1.331 | 2.806 |
| C6 | 0.494 | 1.075 | 0.364 | -3.342 | -3.687 | 1.504 |
| N7 | 0.952 | 1.566 | -0.667 | -1.371 | 4.529 | 2.964 |
| C8 | 1.596 | 0.886 | -1.591 | 3.939 | 3.384 | -4.157 |
| Br9 | 3.590 | 0.670 | -1.102 | -0.968 | -0.400 | -0.120 |
| O10 | -0.388 | 1.679 | 1.297 | 3.264 | -1.475 | -1.588 |
| C11 | -0.536 | 3.056 | 1.140 | -2.605 | -3.550 | -8.612 |
| H12 | -1.710 | -4.278 | 0.685 | 1.383 | 1.772 | -0.442 |
| H13 | -1.348 | -3.426 | -0.945 | -0.221 | -0.858 | 0.261 |
| H14 | -2.592 | -2.745 | 0.119 | 2.061 | -1.409 | 0.093 |
| H15 | 1.596 | -0.829 | 0.365 | -1.207 | 0.135 | 0.089 |
| H16 | 0.500 | -0.514 | 1.725 | 0.038 | -0.590 | -0.506 |
| H17 | 1.104 | 0.044 | -1.871 | -0.676 | -3.036 | -0.946 |
| H18 | 1.753 | 1.646 | -2.484 | -0.246 | -2.130 | 1.387 |
| H19 | -1.134 | 3.293 | 1.832 | -4.465 | 2.267 | 5.194 |
| H20 | -1.181 | 3.191 | -0.024 | 1.700 | -0.063 | 3.369 |
| H21 | 0.239 | 3.647 | 1.020 | 4.253 | 2.182 | -0.246 |

# COCOC(=O)/C=C\c1ccco1

Energy above the relaxed shape: 4.729 eV

| atom | x (Å) | y (Å) | z (Å) | Fx (eV/Å) | Fy (eV/Å) | Fz (eV/Å) |
| --- | --- | --- | --- | --- | --- | --- |
| C1 | -0.963 | 0.796 | -4.510 | 7.716 | -9.140 | -1.847 |
| O2 | -1.462 | -0.387 | -3.893 | -0.489 | 0.682 | 2.457 |
| C3 | -1.454 | -0.196 | -2.497 | -3.603 | -2.747 | -0.273 |
| O4 | -0.180 | -0.424 | -1.916 | -0.592 | 0.389 | -1.267 |
| C5 | -0.077 | -0.227 | -0.632 | -2.723 | -1.807 | 6.376 |
| O6 | -1.050 | -0.093 | 0.267 | 3.631 | 0.180 | -5.353 |
| C7 | 1.284 | -0.618 | -0.136 | -2.152 | 1.258 | -4.415 |
| C8 | 1.672 | -0.561 | 1.084 | 1.101 | 1.491 | 4.481 |
| C9 | 1.161 | -0.123 | 2.397 | 1.927 | -2.322 | -6.219 |
| C10 | -0.052 | 0.113 | 2.707 | 0.378 | 0.344 | 7.636 |
| C11 | -0.112 | 0.074 | 4.157 | 5.287 | 0.961 | -0.045 |
| C12 | 1.272 | 0.005 | 4.498 | -1.094 | -1.211 | 2.937 |
| O13 | 1.984 | -0.323 | 3.396 | 1.321 | 1.181 | 1.799 |
| H14 | -0.996 | 0.375 | -5.542 | 0.189 | 1.791 | 0.286 |
| H15 | 0.288 | 0.652 | -4.107 | -3.304 | 1.622 | -1.594 |
| H16 | -1.397 | 1.600 | -4.250 | -3.119 | 5.828 | 1.586 |
| H17 | -1.821 | 0.759 | -2.214 | 0.091 | 1.196 | 0.141 |
| H18 | -2.324 | -0.920 | -2.120 | 2.426 | 1.024 | -0.305 |
| H19 | 1.967 | -0.778 | -0.967 | 0.147 | -0.353 | 0.433 |
| H20 | 2.680 | -0.684 | 1.292 | 2.163 | -0.929 | -0.366 |
| H21 | -0.920 | 0.122 | 2.367 | -6.422 | 0.332 | -4.521 |
| H22 | -0.845 | 0.329 | 4.849 | -1.313 | 0.249 | 0.695 |
| H23 | 1.875 | -0.010 | 5.524 | -1.564 | -0.019 | -2.622 |